Geometry, computed (gas phase, Å, at the energy minimum)

**c1cnc(C[C@H]2CC[C@H]3CCCCN[C@@H]3CC2)nn1, C15H24N4**

Rotational constants (GHz): 0.898, 0.165, 0.156

43
c1cnc(C[C@H]2CC[C@H]3CCCCN[C@@H]3CC2)nn1 C15H24N4
C 0.0523 4.2437 -0.0664
C -1.3326 4.0425 0.5445
C -0.1874 -1.2219 0.4563
H -2.3053 2.8184 2.0192
H 1.3991 3.3505 -1.4752
C 1.0911 -1.6819 -0.2465
H 0.0153 5.1085 -0.7320
C 0.7418 -2.5450 -1.4680
C 0.5226 3.0491 -0.8958
H -2.4536 -6.4109 -0.1817
H 0.7783 4.4722 0.7160
H -1.8154 5.0056 0.7168
H -0.2593 2.8189 -1.6298
H -1.1691 1.3050 0.3128
N -2.2354 -4.6358 -1.1788
C -1.3181 3.2781 1.8672
C -0.1406 -3.6958 -1.1064
H -0.6173 -2.0769 0.9823
C -0.4237 -5.6528 -0.0343
H 2.5985 -0.1997 0.1846
H -1.9573 3.5178 -0.1825
H -1.1588 3.9788 2.6887
C 0.8852 1.7530 -0.1634
H -0.7605 -0.1683 2.2279
H 2.6998 -0.8897 -1.4131
H 1.8958 1.1975 -1.9495
C -0.2006 1.3243 0.8361
H 1.7773 1.9438 0.4435
H -0.9319 -0.9362 -0.2928
H 0.9669 -0.1237 1.9357
H 1.6622 -2.9384 -1.9019
H -0.2744 1.8255 2.8121
N 0.4030 -4.6781 -0.3638
H -0.0305 -6.4674 0.5606
C 1.2540 0.7027 -1.2174
N -0.2333 2.3076 1.9250
H 0.2299 -1.9418 -2.2176
C -1.7565 -5.6281 -0.4425
H 0.3589 0.3974 -1.7693
N -1.4095 -3.6474 -1.5204
H 1.6540 -2.3148 0.4454
C 1.9935 -0.5186 -0.6670
C -0.0082 -0.0675 1.4412

**c1cnc(C[C@H]2CC[C@@H]3CCCCN[C@@H]3CC2)nn1, C15H24N4**

Rotational constants (GHz): 1.077, 0.155, 0.146

43
c1cnc(C[C@H]2CC[C@@H]3CCCCN[C@@H]3CC2)nn1 C15H24N4
C 3.1467 0.5399 4.6354
H 2.5011 1.2620 6.5790
H -2.3113 0.9336 -0.6248
C -0.4363 1.2105 0.3661
H -1.1217 -0.8650 -4.7755
N -1.0010 1.9003 -1.8567
H 1.1025 -0.2066 -1.5245
N 2.8319 -0.1948 3.5854
H -2.7483 -0.6804 -2.6621
C 1.6272 -0.7924 3.6473
H 0.1163 -2.4911 0.2402
C -1.9264 1.9854 -2.9755
C 0.8400 -1.6990 0.0168
H 0.6073 -1.7774 -2.1004
C 0.4374 -1.0480 -1.3047
H 1.8054 -0.1151 1.0768
H 1.8078 -2.1928 -0.1046
C -1.0345 -0.6101 -1.3369
H 4.1092 1.0356 4.6330
H -0.1756 0.6204 2.4057
H -2.5001 1.0438 -4.8065
N 0.7632 -0.6931 4.6607
H -0.0364 1.8962 -2.1634
H -2.9057 1.6966 -2.5908
C 2.2663 0.6663 5.7090
H -0.8981 2.1002 0.7937
H -2.0162 3.0309 -3.2790
C 0.9393 -0.7700 1.2243
H -1.1853 -0.4822 1.5131
H -1.6250 -2.0077 -2.8284
C -1.6822 -0.9255 -2.6920
C -1.2495 0.8461 -0.8788
C 1.2179 -1.6198 2.4723
H 0.0503 -0.1578 -3.7029
H -1.5605 -1.2316 -0.6041
C -1.5894 1.1458 -4.2104
C -0.2804 0.1288 1.4361
H -0.8742 1.6856 -4.8357
H 2.0284 -2.3173 2.2528
N 1.0912 0.0542 5.7147
C -1.0228 -0.2368 -3.8890
H 0.5617 1.5244 0.0434
H 0.3300 -2.1921 2.7405

**c1cnc(C[C@H]2CCC[C@H]3S[C@@H]23)nn1, C10H13N3S**

Rotational constants (GHz): 1.343, 0.380, 0.339

27
c1cnc(C[C@H]2CCC[C@H]3S[C@@H]23)nn1 C10H13N3S
H -0.1609 -0.7197 2.3168
C -0.9917 2.8381 0.3299
H -0.0903 -5.2862 -0.9500
H -2.0012 2.5185 0.0565
H 1.3558 -0.3746 1.4628
H -0.8766 1.6918 2.1627
H 2.1878 -4.2063 -0.6891
H -0.1485 -0.3785 -1.5216
N -0.9523 -2.5547 0.5652
C 0.0379 -4.3254 -0.4733
H -1.0922 3.7759 0.8767
C 0.2365 1.7735 -1.6163
H 0.7290 3.6407 -0.6803
C 0.2612 -2.0058 0.6881
C -0.4112 0.4121 0.5117
H 0.6827 2.0303 1.4184
C 1.2864 -3.7286 -0.3274
N -1.0665 -3.7392 -0.0264
H -0.7332 3.6742 -1.6431
S 1.8345 1.0082 -1.1732
H -1.4617 0.1127 0.4296
C 0.3116 -0.6566 1.3354
C 0.1169 0.4738 -0.9060
C -0.1658 3.0724 -0.9321
H 0.0568 1.7367 -2.6830
N 1.4116 -2.5507 0.2617
C -0.3568 1.7675 1.2061

**c1cnc(C[C@H]2CCC[C@@H]3S[C@H]23)nn1, C10H13N3S**

Rotational constants (GHz): 1.299, 0.369, 0.333

27
c1cnc(C[C@H]2CCC[C@@H]3S[C@H]23)nn1 C10H13N3S
C 1.1193 -0.0994 0.2476
H 1.3562 0.9274 -0.0064
H 2.7112 -3.1330 0.3699
C -2.2793 2.9179 1.3116
H 0.5080 -3.9017 -0.5811
N -2.1506 1.7876 0.6428
C 2.0669 -2.4734 -0.2116
H 0.1090 -1.7726 -1.8815
H 2.3981 -2.5389 -1.2530
H -1.2938 -2.2703 -0.9464
C -0.2687 -1.9056 -0.8618
C -1.1723 1.7823 -0.2810
S 1.7359 -0.5573 1.9033
C -1.4418 4.0021 1.0508
C 0.6113 -2.9129 -0.1344
N -0.3572 2.8019 -0.5568
H -3.0548 2.9720 2.0648
C -0.9503 0.5090 -1.0323
H 0.2990 -2.9908 0.9084
N -0.4957 3.9388 0.1259
C 2.2661 -1.0438 0.2309
H -0.3298 0.7168 -1.9036
H -1.9163 0.1306 -1.3688
H 3.2248 -0.6138 -0.0312
H -1.5255 4.9358 1.5876
H -0.8854 -0.6541 0.7559
C -0.2843 -0.5546 -0.1498

**c1cnc(C[C@H]2O[C@H]3CCNC[C@H]23)cn1, C11H15N3O**

Rotational constants (GHz): 1.061, 0.400, 0.383

30
c1cnc(C[C@H]2O[C@H]3CCNC[C@H]23)cn1 C11H15N3O
C -0.2111 -2.3894 0.1961
H 0.8078 0.2458 -2.7441
C -1.4186 2.0488 0.0565
H 0.4288 0.2317 -0.2824
H 4.0102 -1.2099 1.1599
H 3.4063 -0.4394 3.4590
C 0.5053 -1.4267 2.4207
N 0.0865 2.0361 -1.9494
H -1.7388 -1.7377 -1.1730
H -2.4752 0.5920 -1.0696
C -0.4084 0.0043 -0.9436
H -0.7625 3.7409 -1.1325
C 0.8333 -1.8611 1.1320
C -1.0468 2.7021 -1.2920
C -1.0424 -1.3007 -0.4495
H 0.2855 -2.9640 -0.5858
O -1.7998 -0.5199 0.5338
N 1.4067 -0.9211 3.2582
H -0.8933 -3.0551 0.7286
C -1.6467 0.6229 -0.3473
H -1.9481 2.7009 -1.9230
H -0.5923 2.1280 0.7626
H -2.2989 2.5405 0.4711
H 0.3457 2.5593 -2.7735
N 2.0861 -1.7825 0.6783
H -0.9423 0.4470 -2.9852
C 2.6573 -0.8488 2.7948
C 2.9919 -1.2762 1.5191
H -0.5172 -1.4838 2.7681
C -0.1094 0.6161 -2.2880

**c1cnc(C[C@H]2O[C@H]3CCNC[C@@H]23)cn1, C11H15N3O**

Rotational constants (GHz): 1.030, 0.471, 0.425

30
c1cnc(C[C@H]2O[C@H]3CCNC[C@@H]23)cn1 C11H15N3O
C 1.6591 -2.6017 1.9846
H -0.1610 -0.8534 -0.5125
H -2.1050 1.9842 0.8327
C 1.0253 -0.4331 2.0641
H -0.8627 3.0092 -1.0719
H -1.5734 -1.1547 -1.5191
H -2.3262 1.0787 -1.3832
H 1.7309 0.0725 -1.2893
C 1.2267 0.5113 -2.1626
H 0.0657 -4.0223 1.7091
H 0.2783 -1.1334 -2.8989
H -2.3568 -0.3005 1.7324
C -1.3451 1.2201 0.6275
C 0.3378 -2.9795 1.8038
C -0.3092 -0.8038 1.8532
H -1.3907 0.8095 2.6951
H 1.6602 2.5088 -1.4315
H 1.2878 0.6105 2.1672
C -1.4010 0.2224 1.7732
C -1.3801 0.8942 -0.8781
H 2.4490 -3.3393 2.0251
H 0.5577 2.4310 -2.8070
N 2.0136 -1.3208 2.1236
C 0.8305 1.9490 -1.8668
H 1.9224 0.4854 -2.9999
N -0.6542 -2.0875 1.7347
C -0.7797 -0.4380 -1.3129
N 0.0215 -0.2340 -2.5163
O -0.0622 1.8694 0.4684
C -0.3593 2.0458 -0.9449